# Calculated bond strengths of CCC(S)CC(=O)O (isolated molecules, 298.15 K, ±0.02 eV)

{"bond": "O-H", "radicals_formed": "CCC(S)CC([O])=O + hydrogen atom ([H])", "bond_dissociation_enthalpy_ev": 4.787}
{"bond": "C-O", "radicals_formed": "CCC(S)C[C]=O + hydroxyl radical ([OH])", "bond_dissociation_enthalpy_ev": 4.771}
{"bond": "C-H", "radicals_formed": "[CH2]CC(S)CC(=O)O + hydrogen atom ([H])", "bond_dissociation_enthalpy_ev": 4.393}
{"bond": "C-H", "radicals_formed": "C[CH]C(S)CC(=O)O + hydrogen atom ([H])", "bond_dissociation_enthalpy_ev": 4.257}
{"bond": "C-H", "radicals_formed": "CC[C](S)CC(=O)O + hydrogen atom ([H])", "bond_dissociation_enthalpy_ev": 4.092}
{"bond": "C-H", "radicals_formed": "CCC(S)[CH]C(=O)O + hydrogen atom ([H])", "bond_dissociation_enthalpy_ev": 4.036}
{"bond": "C-C", "radicals_formed": "[CH2]C(S)CC + O=[C]O", "bond_dissociation_enthalpy_ev": 4.002}
{"bond": "C-C", "radicals_formed": "methyl radical ([CH3]) + [CH2]C(S)CC(=O)O", "bond_dissociation_enthalpy_ev": 3.879}
{"bond": "S-H", "radicals_formed": "CCC([S])CC(=O)O + hydrogen atom ([H])", "bond_dissociation_enthalpy_ev": 3.824}
{"bond": "C-C", "radicals_formed": "ethyl radical ([CH2]C) + O=C(O)C[CH]S", "bond_dissociation_enthalpy_ev": 3.647}
{"bond": "C-C", "radicals_formed": "CC[CH]S + [CH2]C(=O)O", "bond_dissociation_enthalpy_ev": 3.488}
{"bond": "C-S", "radicals_formed": "CC[CH]CC(=O)O + sulfanyl radical ([SH])", "bond_dissociation_enthalpy_ev": 3.230}